# Electron affinities of radicals, calculated (isolated molecules, 298.15 K, ±0.5 kcal/mol)

radical,anion,electron affinity (kcal/mol)
CN(C)c1ccc(C([NH])=O)s1,CN(C)c1ccc(C([NH-])=O)s1,67.4
CN(C)c1ccc(C[O])s1,CN(C)c1ccc(C[O-])s1,50.5
[CH2]S(=O)(=O)c1ccc(N(C)C)s1,[CH2-]S(=O)(=O)c1ccc(N(C)C)s1,51.6